Distorted molecules, calculated positions (Å) and forces (kcal/mol/Å, ±0.2). Atoms in the order of the SMILES, hydrogens last

# COCC(=O)C(=O)c1ccc(C)cc1

Energy above the relaxed shape: 139.2 kcal/mol

Positions:
C1 -2.539 -3.898 1.783
O2 -1.939 -3.816 0.534
C3 -1.981 -2.540 -0.121
C4 -1.191 -1.423 0.585
O5 -0.458 -1.539 1.616
C6 -1.326 -0.084 0.015
O7 -2.386 0.316 -0.376
C8 0.067 0.730 -0.157
C9 -0.396 2.039 -0.818
C10 0.924 2.892 -0.982
C11 2.200 2.311 -0.720
C12 3.290 3.290 -1.108
C13 2.274 1.163 -0.050
C14 1.253 0.447 0.057
H15 -2.391 -4.969 1.958
H16 -3.654 -3.740 1.515
H17 -2.166 -3.213 2.424
H18 -1.668 -2.577 -1.089
H19 -3.048 -2.074 0.050
H20 -1.237 2.403 -1.032
H21 0.595 3.877 -1.389
H22 3.697 3.222 -2.056
H23 4.045 3.118 -0.431
H24 3.062 4.383 -0.939
H25 3.395 0.856 0.038
H26 1.467 -0.780 0.524

Forces:
C1 -80.9 -54.3 -79.8
O2 43.5 33.9 -63.9
C3 -55.1 15.5 128.8
C4 53.4 -43.1 76.4
O5 -53.3 -2.8 -65.5
C6 68.9 14.0 -12.6
O7 -10.7 13.7 -2.5
C8 -331.4 109.3 -89.4
C9 336.2 -65.3 80.3
C10 -132.3 -59.2 -8.7
C11 -55.6 143.5 -46.6
C12 -27.8 24.1 43.1
C13 239.1 62.6 -36.3
C14 50.7 -280.6 119.4
H15 -3.4 11.6 24.5
H16 28.4 -1.8 30.5
H17 25.1 40.9 56.9
H18 10.1 -11.3 -63.2
H19 32.6 -21.8 -24.3
H20 -156.3 53.8 -33.6
H21 35.3 -14.1 4.9
H22 10.6 -12.6 -47.8
H23 52.6 -8.7 32.3
H24 -9.8 -29.9 -5.5
H25 -52.8 -3.2 11.5
H26 -17.1 85.7 -28.8

# CP(C)[C@H]1C(=O)OC[C@H]1Br

Energy above the relaxed shape: 196.8 kcal/mol

Positions:
C1 0.252 -2.149 0.979
P2 0.573 -1.301 -0.250
C3 1.849 -0.134 0.418
C4 -0.766 -0.245 -0.511
C5 -1.182 0.529 0.852
O6 -1.391 0.278 1.841
O7 -0.730 1.874 0.522
C8 -0.317 2.036 -0.678
C9 -0.930 0.860 -1.553
Br10 0.104 0.776 -3.104
H11 1.136 -2.881 1.279
H12 -0.752 -2.832 1.016
H13 -0.169 -1.789 1.983
H14 2.304 0.585 -0.237
H15 1.322 0.319 1.437
H16 2.617 -0.817 0.764
H17 -1.572 -0.897 -0.496
H18 0.462 2.289 -0.747
H19 -0.816 3.207 -1.340
H20 -1.911 1.172 -1.739

Forces:
C1 -103.7 -213.3 285.4
P2 126.3 125.1 -234.1
C3 -41.6 -6.0 71.0
C4 -85.1 45.3 31.0
C5 157.9 138.2 -465.1
O6 -115.4 -126.2 433.2
O7 -44.9 0.8 115.4
C8 -465.9 -43.1 -112.0
C9 76.3 17.8 63.7
Br10 8.2 -9.2 -26.9
H11 -42.3 32.9 -17.7
H12 54.0 18.8 -33.8
H13 34.3 19.2 -17.9
H14 -5.5 8.4 -5.9
H15 38.4 -13.9 -57.8
H16 8.7 1.8 4.6
H17 -40.3 -38.7 -19.3
H18 457.4 113.3 -44.9
H19 16.6 -65.6 42.5
H20 -33.5 -5.6 -11.5

# O=C/C=C/[C@H](O)[SiH3]

Energy above the relaxed shape: 18.5 kcal/mol

Positions:
O1 0.339 0.456 -3.803
C2 0.635 0.019 -2.720
C3 -0.166 0.044 -1.486
C4 0.212 -0.464 -0.390
C5 -0.548 -0.510 0.913
O6 -1.844 0.034 0.733
Si7 0.481 0.644 2.155
H8 1.540 -0.563 -2.633
H9 -1.051 0.716 -1.562
H10 1.056 -0.971 -0.294
H11 -0.506 -1.479 1.359
H12 -2.357 -0.494 0.148
H13 0.452 1.991 1.618
H14 1.756 0.073 2.356
H15 -0.230 0.511 3.521

Forces:
O1 -11.6 13.6 -2.5
C2 0.6 -21.1 6.0
C3 -54.2 88.5 -100.6
C4 -49.8 -22.3 101.4
C5 15.9 56.1 -20.8
O6 11.3 14.8 35.2
Si7 -65.7 -17.7 14.8
H8 21.2 -7.8 4.7
H9 9.6 -20.6 3.8
H10 92.0 -51.2 -2.5
H11 -5.9 -21.8 2.6
H12 -8.6 -17.7 -16.2
H13 3.9 8.6 -1.2
H14 30.4 -9.1 -2.5
H15 10.8 7.6 -22.2

# COc1ccc([C@H]2C=CCOO2)cc1

Energy above the relaxed shape: 13.8 kcal/mol

Positions:
C1 -3.707 2.835 -0.912
O2 -3.477 1.671 -0.282
C3 -2.183 1.211 -0.288
C4 -2.035 -0.048 0.394
C5 -0.712 -0.588 0.470
C6 0.336 0.099 -0.127
C7 1.743 -0.463 -0.024
C8 2.122 -0.982 1.347
C9 2.690 -2.151 1.511
C10 3.029 -3.003 0.347
O11 3.008 -2.248 -0.858
O12 1.677 -1.598 -0.938
C13 0.133 1.296 -0.784
C14 -1.116 1.836 -0.893
H15 -3.489 2.768 -1.973
H16 -3.169 3.663 -0.505
H17 -4.810 3.056 -0.805
H18 -2.799 -0.516 0.842
H19 -0.570 -1.515 0.994
H20 2.450 0.231 -0.396
H21 1.892 -0.255 2.151
H22 2.853 -2.513 2.540
H23 2.278 -3.840 0.256
H24 4.007 -3.410 0.440
H25 0.973 1.788 -1.217
H26 -1.264 2.766 -1.397

Forces:
C1 -55.1 42.5 -30.7
O2 25.2 -48.9 27.1
C3 -29.3 -48.4 27.5
C4 110.6 53.9 -48.8
C5 -53.2 23.2 -6.0
C6 26.2 -8.6 14.5
C7 -27.9 -40.2 -2.9
C8 -19.1 55.0 -4.7
C9 3.6 -17.1 32.1
C10 -46.6 -9.6 -11.7
O11 -1.7 2.9 1.0
O12 18.7 2.0 10.9
C13 12.5 -17.2 3.3
C14 -20.4 14.9 1.2
H15 1.4 1.6 -8.0
H16 11.7 14.4 9.5
H17 27.7 -4.9 -3.0
H18 -63.7 -32.2 31.7
H19 5.2 -4.4 1.4
H20 18.3 18.4 -9.1
H21 5.3 -19.5 -6.2
H22 3.4 0.7 -16.3
H23 17.7 12.8 2.9
H24 19.9 -6.8 -3.8
H25 9.6 7.3 -6.5
H26 0.1 8.2 -5.4

# Cc1ccc(/C=C\C[N+](=O)[O-])cc1

Energy above the relaxed shape: 5.8 kcal/mol

Positions:
C1 -3.518 0.696 1.649
C2 -2.341 0.202 0.856
C3 -1.042 0.372 1.379
C4 0.109 -0.089 0.688
C5 -0.062 -0.729 -0.543
C6 1.096 -1.240 -1.313
C7 2.279 -0.638 -1.444
C8 2.708 0.682 -0.995
N9 3.734 0.561 0.121
O10 3.344 0.817 1.270
O11 4.827 0.167 -0.209
C12 -1.341 -0.922 -1.041
C13 -2.467 -0.451 -0.378
H14 -3.300 1.348 2.442
H15 -4.054 -0.137 2.057
H16 -4.217 1.185 0.949
H17 -0.925 0.890 2.356
H18 1.040 0.061 1.148
H19 0.948 -2.166 -1.828
H20 3.005 -1.148 -2.078
H21 3.221 1.264 -1.766
H22 1.893 1.277 -0.539
H23 -1.444 -1.424 -1.984
H24 -3.476 -0.597 -0.762

Forces:
C1 -18.6 -14.2 -48.5
C2 27.6 5.7 13.3
C3 7.9 0.7 -1.6
C4 -57.0 8.0 4.8
C5 21.1 -2.4 4.9
C6 -12.5 18.9 16.7
C7 14.0 -25.6 -28.8
C8 -10.2 38.6 27.9
N9 -29.5 1.2 11.6
O10 15.1 -4.9 -21.2
O11 14.7 -1.2 4.9
C12 -12.9 3.3 -0.8
C13 -5.8 2.7 12.0
H14 14.2 21.0 19.9
H15 -7.6 -12.6 6.8
H16 4.2 -0.2 9.7
H17 -0.8 -11.0 -18.9
H18 27.1 0.3 7.4
H19 -0.9 -9.5 -5.4
H20 -1.3 1.0 5.2
H21 -3.2 -6.4 0.9
H22 10.5 -8.1 -10.4
H23 -3.0 -4.1 -6.3
H24 7.0 -1.3 -4.0

# C/N=C\C(F)(F)F

Energy above the relaxed shape: 3.6 kcal/mol

Positions:
C1 -0.898 1.270 -0.393
N2 0.440 0.925 -0.727
C3 1.028 -0.083 -0.352
C4 0.402 -1.220 0.522
F5 0.019 -0.769 1.714
F6 -0.651 -1.777 -0.051
F7 1.323 -2.211 0.745
H8 -0.933 2.189 0.123
H9 -1.469 1.397 -1.319
H10 -1.398 0.516 0.202
H11 2.054 -0.294 -0.610

Forces:
C1 -22.6 -30.6 -14.6
N2 1.2 54.5 -24.8
C3 7.1 -66.3 31.7
C4 27.3 -1.1 0.1
F5 0.3 0.9 3.9
F6 -5.0 -4.7 -5.4
F7 -16.7 21.0 -7.0
H8 4.7 25.4 12.6
H9 4.6 0.4 3.4
H10 -6.3 -1.7 4.4
H11 5.4 2.1 -4.1

# O=C/C=C/C(=O)Cc1ccc(F)cc1

Energy above the relaxed shape: 12.5 kcal/mol

Positions:
O1 1.594 3.562 -1.961
C2 1.097 3.424 -0.866
C3 1.071 2.139 -0.147
C4 0.526 2.056 1.074
C5 0.447 0.823 1.896
O6 -0.096 0.869 2.982
C7 1.005 -0.475 1.353
C8 0.008 -1.055 0.480
C9 -1.279 -1.319 0.707
C10 -2.168 -1.889 -0.193
C11 -1.707 -2.227 -1.454
F12 -2.562 -2.779 -2.329
C13 -0.399 -2.014 -1.842
C14 0.477 -1.441 -0.926
H15 0.630 4.273 -0.337
H16 1.505 1.290 -0.657
H17 0.091 2.933 1.540
H18 1.141 -1.138 2.206
H19 1.975 -0.310 0.885
H20 -1.622 -1.051 1.699
H21 -3.200 -2.074 0.066
H22 -0.081 -2.293 -2.835
H23 1.507 -1.273 -1.214

Forces:
O1 -0.2 0.0 0.4
C2 0.2 -0.2 -0.3
C3 0.1 0.4 0.2
C4 -0.3 -0.6 -0.9
C5 4.2 5.2 7.3
O6 -1.1 0.2 -0.4
C7 12.2 16.2 40.2
C8 56.5 -40.9 -152.9
C9 -38.4 6.4 46.1
C10 0.6 -7.5 -20.7
C11 -16.5 1.3 15.0
F12 1.1 0.0 -0.9
C13 18.6 8.5 10.0
C14 -28.5 11.9 52.9
H15 0.1 0.0 -0.1
H16 0.0 -0.3 -0.2
H17 -0.2 0.0 0.2
H18 4.4 3.0 4.0
H19 -4.4 -3.1 -4.5
H20 -10.0 -1.9 1.6
H21 0.7 0.5 0.7
H22 0.8 0.2 -0.3
H23 0.2 0.8 2.4

# C=C[C@H](OC(=O)CCF)Oc1ccccc1

Energy above the relaxed shape: 245.1 kcal/mol

Positions:
C1 -3.383 0.441 -1.335
C2 -2.271 0.645 -1.704
C3 -0.976 0.070 -1.037
O4 -0.325 1.191 -0.142
C5 -0.858 1.131 1.169
O6 -1.375 0.234 1.866
C7 -0.038 2.037 2.150
C8 -0.761 2.656 3.147
F9 -1.717 3.180 2.570
O10 -0.112 -0.445 -2.202
C11 0.945 -1.057 -1.555
C12 0.849 -1.780 -0.112
C13 2.207 -2.185 0.408
C14 3.014 -2.603 -0.524
C15 2.963 -2.054 -1.978
C16 1.923 -1.345 -2.275
H17 -3.832 -0.280 -0.817
H18 -4.199 0.783 -2.110
H19 -2.090 1.434 -2.412
H20 -1.549 -0.639 -0.350
H21 0.923 1.781 2.377
H22 0.107 2.786 1.244
H23 -0.315 3.218 3.792
H24 -1.305 1.874 3.812
H25 0.367 -1.526 0.698
H26 2.117 -2.817 1.349
H27 4.022 -3.192 -0.305
H28 3.986 -2.457 -2.509
H29 1.774 -1.073 -3.280

Forces:
C1 -282.1 -2.5 -42.5
C2 307.0 72.7 -58.1
C3 -67.9 25.4 -30.6
O4 -62.1 -60.4 1.3
C5 75.4 -69.0 103.3
O6 -20.2 17.3 -91.6
C7 25.4 47.0 -190.6
C8 -39.6 -169.9 80.5
F9 -167.3 125.4 -84.1
O10 -37.6 31.3 118.8
C11 -166.2 -34.2 210.6
C12 146.4 50.7 -127.7
C13 -144.3 -45.7 25.5
C14 152.2 -7.3 -126.5
C15 156.0 -134.7 121.9
C16 81.3 6.2 -162.2
H17 -19.8 -63.3 69.4
H18 29.7 4.0 42.3
H19 6.6 -1.3 -11.7
H20 54.9 -2.3 -12.5
H21 54.3 -41.7 8.9
H22 13.9 3.9 53.1
H23 75.3 88.3 79.3
H24 32.6 7.8 -9.5
H25 -92.4 36.3 76.3
H26 12.3 35.0 -15.8
H27 -53.6 27.2 -6.7
H28 -75.6 36.1 11.2
H29 5.2 17.5 -31.8